## Computed isomers (gas phase, 298.15 K)

### C6H9BrS (±0.18 kcal/mol)

isomer	relative enthalpy (kcal/mol)
C=C[C@H](Br)S/C=C\C	0.0
C=C[C@H](Br)S/C=C/C	0.2

### C5H7NO3 (±0.19 kcal/mol)

isomer	relative enthalpy (kcal/mol)
COC(=O)/C=C/C(N)=O	0.0
COC(=O)/C=C\C(N)=O	1.8

### C5H7N3O3S (±0.5 kcal/mol)

isomer	relative enthalpy (kcal/mol)
CO[C@](O)(/C=N/O)c1ncns1	0.0
CS(=O)(=O)/C(=N/O)c1cn[nH]c1	9.7

### C8H13NO4 (±0.6 kcal/mol)

isomer	relative enthalpy (kcal/mol)
COC(=O)[C@H]1CCN(CO)C(=O)C1	0.0
CC(=O)NCC(=O)C(=O)CCCO	8.4
C=C[C@H](OC(=O)CCCO)C(N)=O	13.0
COC(=O)CC(=N)OCCC(C)=O	16.4
COC(=O)COC(=N)CCC(C)=O	16.8
CO[C@H]1CCN(OC(C)=O)C(=O)C1	42.2
CC(=O)C/C=N\OC(=O)CCCO	50.5
COC(=O)[C@H]1CCC[C@H]([N+](=O)[O-])C1	60.2